Computed positions (Å) and forces (eV/Å, ±0.009), one bond to hydrogen stretched or pressed. Atoms in the order of the SMILES, hydrogens last

| molecule | bond | relaxed length (Å) | length (Å) | force on H, away from its neighbour (eV/Å) | energy above the relaxed shape (eV) |
| --- | --- | --- | --- | --- | --- |
| C#C[C@H]1NC(=O)[C@H]1C#N | C7–H13 | 1.087 | 1.413 | -4.535 | 0.999 |
| O=C(/C=C\CCl)CCl | C3–H9 | 1.081 | 0.951 | 6.637 | 0.377 |
| C=C[C@H](CO)C[C@@H](C=C)[S@@](C)=O | C9–H24 | 1.080 | 1.405 | -4.810 | 1.052 |
| COC(=O)[C@H]1C(=O)NC(=O)[C@H]1OC(C)=O | C14–H24 | 1.084 | 1.408 | -4.737 | 1.036 |

C#C[C@H]1NC(=O)[C@H]1C#N

Positions:
C1 2.270 0.743 -1.105
C2 1.280 0.762 -0.420
C3 0.086 0.760 0.408
N4 -1.177 0.949 -0.308
C5 -1.688 -0.293 -0.066
O6 -2.685 -0.860 -0.396
C7 -0.465 -0.646 0.835
C8 0.307 -1.807 0.444
N9 0.927 -2.731 0.130
H10 3.142 0.717 -1.710
H11 0.202 1.436 1.253
H12 -1.467 1.668 -0.952
H13 -0.812 -0.714 2.203

Forces:
C1 0.035 -0.001 -0.026
C2 -0.044 -0.029 0.028
C3 -0.005 0.070 0.228
N4 0.054 -0.003 -0.011
C5 -0.108 -0.098 0.284
O6 0.014 0.005 -0.032
C7 -0.957 -0.163 3.646
C8 -0.195 0.180 0.350
N9 0.058 -0.086 -0.055
H10 0.003 0.004 -0.001
H11 -0.002 -0.003 -0.026
H12 0.025 -0.043 0.005
H13 1.121 0.168 -4.391

O=C(/C=C\CCl)CCl

Positions:
O1 0.019 -1.628 -0.109
C2 -0.723 -0.691 0.119
C3 -0.360 0.710 -0.159
C4 0.885 1.100 -0.466
C5 2.081 0.209 -0.552
Cl6 3.581 1.171 -0.410
C7 -2.110 -0.961 0.669
Cl8 -2.477 0.091 2.059
H9 -1.051 1.361 -0.104
H10 1.062 2.148 -0.673
H11 2.121 -0.306 -1.508
H12 2.093 -0.539 0.232
H13 -2.168 -1.993 0.992
H14 -2.858 -0.760 -0.096

Forces:
O1 -0.022 -0.044 0.013
C2 0.131 -0.023 -0.029
C3 4.654 -4.405 -0.352
C4 0.059 -0.111 -0.003
C5 0.009 0.016 0.006
Cl6 -0.005 -0.005 -0.004
C7 -0.017 0.009 -0.013
Cl8 0.007 0.006 -0.013
H9 -4.817 4.550 0.385
H10 -0.008 0.009 0.006
H11 0.001 -0.001 -0.001
H12 0.003 0.008 -0.008
H13 -0.004 -0.001 -0.002
H14 0.009 -0.007 0.016

C=C[C@H](CO)C[C@@H](C=C)[S@@](C)=O

Positions:
C1 -3.612 0.956 -0.564
C2 -2.570 0.229 -0.967
C3 -1.140 0.659 -0.837
C4 -0.457 0.640 -2.211
O5 -0.397 -0.653 -2.767
C6 -0.414 -0.254 0.159
C7 0.992 0.241 0.517
C8 1.185 0.600 1.955
C9 1.923 1.629 2.371
S10 2.283 -0.969 0.020
C11 1.878 -2.286 1.168
O12 1.893 -1.476 -1.326
H13 -3.477 1.929 -0.109
H14 -4.625 0.601 -0.683
H15 -2.729 -0.739 -1.426
H16 -1.116 1.688 -0.461
H17 0.546 1.075 -2.141
H18 -1.034 1.262 -2.896
H19 0.384 -1.085 -2.394
H20 -0.370 -1.252 -0.283
H21 -1.008 -0.331 1.070
H22 1.265 1.100 -0.101
H23 0.697 -0.041 2.681
H24 2.082 1.905 3.739
H25 2.415 2.288 1.668
H26 2.112 -1.972 2.183
H27 2.505 -3.128 0.886
H28 0.828 -2.555 1.066

Forces:
C1 0.025 -0.014 -0.011
C2 -0.019 0.023 0.031
C3 -0.004 0.013 -0.006
C4 0.000 0.027 -0.018
O5 -0.004 -0.004 0.006
C6 -0.010 0.031 0.038
C7 0.060 0.081 -0.070
C8 -0.030 -0.024 0.427
C9 0.412 0.746 4.103
S10 0.020 -0.015 0.006
C11 -0.017 -0.022 0.000
O12 0.002 0.001 0.001
H13 0.001 0.002 0.004
H14 -0.008 0.000 -0.002
H15 -0.001 -0.013 -0.017
H16 -0.004 -0.005 0.001
H17 -0.001 -0.008 -0.002
H18 0.005 -0.006 0.009
H19 0.003 -0.007 -0.002
H20 0.004 -0.016 -0.003
H21 0.003 -0.003 -0.003
H22 -0.010 -0.019 -0.007
H23 0.003 0.011 -0.030
H24 -0.539 -0.938 -4.687
H25 0.091 0.135 0.230
H26 0.008 0.003 0.010
H27 -0.004 0.018 -0.005
H28 0.014 0.004 -0.004

COC(=O)[C@H]1C(=O)NC(=O)[C@H]1OC(C)=O

Positions:
C1 0.287 -0.973 -2.785
O2 0.786 -0.908 -1.442
C3 -0.096 -1.256 -0.501
O4 -1.222 -1.614 -0.716
C5 0.487 -1.066 0.886
C6 1.982 -1.364 0.905
O7 2.508 -2.442 0.868
N8 2.641 -0.147 0.964
C9 1.811 0.960 1.019
O10 2.150 2.107 0.933
C11 0.408 0.420 1.275
O12 -0.525 1.163 0.522
C13 -1.804 1.100 0.996
C14 -2.741 1.811 0.076
O15 -2.089 0.524 2.009
H16 -0.039 -1.983 -3.012
H17 1.118 -0.683 -3.416
H18 -0.547 -0.286 -2.903
H19 -0.052 -1.714 1.571
H20 3.643 -0.072 0.887
H21 0.190 0.517 2.338
H22 -2.873 1.197 -0.815
H23 -2.322 2.766 -0.228
H24 -3.983 1.985 0.717

Forces:
C1 -0.016 0.003 0.001
O2 0.002 0.003 0.015
C3 -0.041 -0.011 -0.026
O4 0.043 0.014 0.011
C5 -0.005 -0.019 0.031
C6 -0.036 0.054 -0.001
O7 0.022 -0.039 -0.002
N8 0.013 0.022 0.001
C9 0.038 -0.003 -0.006
O10 -0.010 -0.020 0.002
C11 0.020 -0.023 -0.025
O12 -0.078 0.067 -0.072
C13 -0.272 -0.043 0.291
C14 -3.441 0.521 1.751
O15 0.068 -0.014 -0.019
H16 -0.001 -0.002 -0.003
H17 0.002 0.003 -0.002
H18 0.013 -0.009 0.000
H19 0.006 0.012 -0.017
H20 -0.026 0.000 0.001
H21 -0.014 0.003 0.021
H22 -0.255 0.006 0.089
H23 -0.210 0.071 0.109
H24 4.179 -0.594 -2.149